Distorted molecules, computed positions (Å) and forces (eV/Å, ±0.009). Atoms in the order of the SMILES, hydrogens last

C=C(CO/C=C/C#CC)c1ccc([N+](=O)[O-])cc1:

Energy above the relaxed shape: 0.469 eV

atom x y z Fx Fy Fz
C1 1.514 0.554 2.980 0.016 0.014 0.006
C2 0.785 0.485 1.861 -0.030 0.000 -0.003
C3 0.757 -0.786 1.067 0.011 -0.006 0.019
O4 1.053 -0.474 -0.286 0.007 -0.029 -0.036
C5 1.007 -1.504 -1.158 0.019 0.050 0.015
C6 0.737 -2.790 -0.880 -0.015 -0.046 0.007
C7 0.721 -3.774 -1.910 0.003 0.014 0.008
C8 0.704 -4.627 -2.766 -0.004 -0.016 -0.016
C9 0.688 -5.652 -3.805 -0.007 0.015 0.022
C10 -0.054 1.610 1.394 -0.434 -0.403 -0.269
C11 -1.235 1.378 0.682 0.709 -0.684 0.375
C12 -2.041 2.428 0.272 -2.002 -4.581 -1.397
C13 -1.676 3.619 0.546 3.211 8.158 2.261
N14 -2.488 4.841 0.134 -0.293 -1.051 -0.222
O15 -3.511 4.575 -0.477 -0.185 0.223 -0.094
O16 -2.115 5.972 0.410 0.175 -0.587 0.073
C17 -0.470 3.995 1.253 -0.902 -1.711 -0.578
C18 0.322 2.932 1.658 -0.071 0.742 -0.003
H19 1.494 1.424 3.620 0.005 -0.011 -0.017
H20 2.134 -0.276 3.289 -0.005 -0.001 0.002
H21 -0.229 -1.260 1.119 -0.008 0.003 0.002
H22 1.491 -1.492 1.460 -0.007 0.009 -0.004
H23 1.226 -1.175 -2.163 -0.003 0.002 0.002
H24 0.528 -3.118 0.128 0.002 0.004 -0.007
H25 1.687 -6.051 -3.970 0.010 -0.009 -0.009
H26 0.327 -5.240 -4.746 0.000 0.003 -0.005
H27 0.035 -6.475 -3.523 -0.001 -0.004 0.001
H28 -1.535 0.367 0.445 0.019 0.017 0.009
H29 -2.959 2.261 -0.270 -0.023 -0.102 -0.023
H30 -0.188 5.018 1.445 -0.238 0.005 -0.138
H31 1.256 3.130 2.164 0.036 -0.020 0.025

Bond to hydrogen, length, relaxed length, force on H away from its neighbour:
C1–H19 1.080 1.080 -0.019
C1–H20 1.081 1.081 -0.002
C3–H21 1.095 1.095 0.006
C3–H22 1.092 1.092 -0.012
C5–H23 1.080 1.080 -0.002
C6–H24 1.080 1.080 -0.008
C9–H25 1.088 1.088 0.014
C9–H26 1.089 1.089 0.005
C9–H27 1.088 1.088 0.004
C11–H28 1.081 1.081 -0.023
C12–H29 1.079 1.079 0.047
C17–H30 1.078 1.078 -0.082
C18–H31 1.081 1.081 0.039

N#Cc1cc(CN)no1:

Energy above the relaxed shape: 1.001 eV

atom x y z Fx Fy Fz
N1 -4.444 0.083 -0.318 0.043 -0.007 0.004
C2 -3.319 -0.092 -0.105 -0.048 0.021 -0.006
C3 -1.934 -0.282 0.147 0.044 -0.024 0.076
C4 -0.853 0.491 -0.113 0.053 0.066 0.005
C5 0.226 -0.283 0.395 -1.072 -1.138 -0.836
C6 1.646 -0.095 0.259 1.141 5.879 5.001
N7 2.067 0.583 -0.901 -0.105 -0.934 -1.968
N8 -0.191 -1.418 0.898 -0.304 -0.187 -0.091
O9 -1.570 -1.431 0.753 -0.114 0.102 0.239
H10 -0.815 1.448 -0.598 -0.006 0.006 -0.021
H11 1.838 0.853 1.140 -0.508 -2.363 -1.813
H12 2.233 -0.816 0.742 0.705 -1.699 -0.050
H13 3.002 0.963 -0.860 -0.070 -0.146 0.329
H14 2.082 -0.163 -1.585 0.240 0.424 -0.868

Bond to hydrogen, length, relaxed length, force on H away from its neighbour:
C4–H10 1.074 1.074 0.015
C6–H11 1.308 1.090 -3.008
C6–H12 1.048 1.093 1.541
N7–H13 1.010 1.010 -0.106
N7–H14 1.012 1.012 0.278

CS(=O)(=O)[C@@H]1CC[C@@H](C(F)F)CC1:

Energy above the relaxed shape: 0.580 eV

atom x y z Fx Fy Fz
C1 1.454 -3.319 0.112 0.016 0.070 0.016
S2 -0.068 -2.595 0.646 -0.084 -0.034 0.045
O3 -0.215 -2.885 2.044 0.013 -0.008 -0.003
O4 -1.093 -2.992 -0.277 0.008 0.000 -0.015
C5 0.183 -0.833 0.484 -0.023 0.503 0.008
C6 -1.058 -0.138 1.046 -0.773 0.810 0.339
C7 -1.012 1.433 0.990 8.242 -4.143 -3.017
C8 -0.635 1.805 -0.495 -0.951 0.410 0.723
C9 -0.514 3.305 -0.581 0.014 -0.043 -0.149
F10 -0.332 3.698 -1.872 0.020 0.063 -0.028
F11 0.572 3.742 0.117 0.011 0.007 -0.002
C12 0.598 1.102 -1.052 -0.089 -0.127 0.436
C13 0.450 -0.415 -0.957 0.024 -0.008 -0.011
H14 1.345 -4.383 0.306 -0.015 -0.023 0.005
H15 1.596 -3.143 -0.949 0.003 0.001 -0.020
H16 2.273 -2.914 0.702 -0.005 -0.006 -0.002
H17 1.046 -0.611 1.119 0.029 -0.006 -0.008
H18 -1.213 -0.442 2.080 -0.017 -0.123 -0.010
H19 -1.928 -0.464 0.473 -0.016 -0.139 0.005
H20 -1.806 1.859 1.324 -5.032 2.645 2.053
H21 -0.075 1.704 1.576 -1.354 0.075 -0.259
H22 -1.502 1.538 -1.108 0.021 0.038 -0.124
H23 -1.386 3.831 -0.194 -0.005 0.014 -0.005
H24 0.760 1.394 -2.089 -0.067 0.041 0.037
H25 1.476 1.422 -0.486 0.015 -0.007 -0.003
H26 1.354 -0.891 -1.337 0.013 -0.009 -0.018
H27 -0.383 -0.752 -1.577 0.001 0.000 0.005

Bond to hydrogen, length, relaxed length, force on H away from its neighbour:
C1–H14 1.087 1.087 0.025
C1–H15 1.085 1.085 0.020
C1–H16 1.088 1.088 -0.007
C5–H17 1.094 1.094 0.017
C6–H18 1.089 1.089 0.027
C6–H19 1.092 1.092 0.052
C7–H20 0.961 1.092 6.044
C7–H21 1.138 1.092 -1.230
C8–H22 1.095 1.095 0.044
C9–H23 1.089 1.089 0.009
C12–H24 1.089 1.089 -0.034
C12–H25 1.093 1.093 0.008
C13–H26 1.090 1.090 0.021
C13–H27 1.092 1.092 -0.004

O=C(OCCO)OC[N+](=O)[O-]:

Energy above the relaxed shape: 0.632 eV

atom x y z Fx Fy Fz
O1 0.906 0.458 1.272 0.017 -0.020 0.002
C2 0.431 -0.197 0.390 0.025 0.091 0.067
O3 -0.743 -0.035 -0.189 -0.641 0.169 -0.256
C4 -1.515 1.068 0.334 -0.786 0.843 0.176
C5 -2.877 1.179 -0.401 5.822 -7.930 -3.618
O6 -3.572 -0.085 -0.210 -0.679 1.134 0.422
O7 1.025 -1.273 -0.184 -0.065 0.016 -0.023
C8 2.328 -1.482 0.232 0.022 -0.006 0.021
N9 3.278 -0.532 -0.463 0.049 0.003 -0.003
O10 2.819 0.327 -1.187 -0.005 -0.004 0.004
O11 4.455 -0.727 -0.213 -0.042 0.001 -0.005
H12 -0.953 1.991 0.197 0.135 -0.033 0.071
H13 -1.691 0.902 1.395 0.097 -0.023 0.021
H14 -3.405 1.921 -0.108 -3.618 4.694 2.013
H15 -2.591 1.208 -1.506 -0.653 0.586 1.236
H16 -3.071 -0.835 -0.539 0.332 0.475 -0.122
H17 2.475 -1.309 1.293 -0.006 -0.004 -0.010
H18 2.627 -2.478 -0.073 -0.002 0.008 0.004

Bond to hydrogen, length, relaxed length, force on H away from its neighbour:
C4–H12 1.089 1.089 0.033
C4–H13 1.088 1.088 0.008
C5–H14 0.957 1.089 6.254
C5–H15 1.142 1.093 -1.345
O6–H16 0.960 0.960 -0.156
C8–H17 1.085 1.085 -0.011
C8–H18 1.084 1.084 -0.009